Conformers of C(=N/[C@@]12CCCC[C@@H]1CC2)/[C@@H]1CC[C@@H]2CCC[C@H]2N1 (computed, gas phase, atoms numbered as in the SMILES, hydrogens last, from a machine-learned potential, ±0.1 kcal/mol)

conformer  shape                                                                                                                                                relative energy (kcal/mol)
1          C1-N2-C3-C4 99°; N2-C1-C11-C12 -67°; N2 on C3 axial; C10 on C3 axial; C9 on C8 axial; C1 on C11 axial; C15 on C14 equatorial; C17 on C18 equatorial  0.00
2          C1-N2-C3-C4 81°; N2-C1-C11-C12 -125°                                                                                                                 1.61